Tautomeric equilibria, computed (isolated molecules, 298.15 K, ±0.4 to 0.9 kcal/mol)

tautomer A: tautomer B, ΔH (A to B) (kcal/mol), ΔG (A to B) (kcal/mol)
- CC1CCC(NCc2ncnnc2C(=O)OC=C(O)O)CC1: CC1CCC(NCc2ncnnc2C(=O)OCC(=O)O)CC1, -26.3, -24.6
- CC(O)=NCc1ccc(OCc2nnno2)cc1: CC(=O)NCc1ccc(OCc2nnno2)cc1, -13.8, -13.9
- C=C(O)NCc1ccc(OCc2nnno2)cc1: CC(=O)NCc1ccc(OCc2nnno2)cc1, -25.4, -25.8
- CN(C)C(N)=C(O)OCC(=N)O: CN(C)C(N)C(=O)OCC(N)=O, -33.9, -33.5
- CN(C)C(N)C(=O)OCC(=N)O: CN(C)C(N)C(=O)OCC(N)=O, -12.8, -12.5
- CN(C)C(N)C(=O)OC=C(N)O: CN(C)C(N)C(=O)OCC(N)=O, -25.4, -24.9
- CN(C)C(N)=C(O)OC=C(N)O: CN(C)C(N)C(=O)OCC(N)=O, -46.2, -45.4
- N#CCC(CN)=C(O)O: N#CCC(CN)C(=O)O, -18.7, -18.2